# Conformers (calculated, isolated molecules, atoms numbered as in the SMILES, hydrogens last, ±0.1 kcal/mol)

## CCc1cccc(Nc2nsc(C(C)C)n2)c1

conformer  shape                                                                       energy above the lowest (kcal/mol)
1          C1-C2-C3-C4 91°; C6-C7-N8-C9 -178°; C7-N8-C9-N10 1°; S11-C12-C13-C14 120°   0.00
2          C1-C2-C3-C4 -97°; C6-C7-N8-C9 172°; C7-N8-C9-N10 4°; S11-C12-C13-C14 116°   0.00
3          C1-C2-C3-C4 -86°; C6-C7-N8-C9 1°; C7-N8-C9-N10 1°; S11-C12-C13-C14 115°     0.16
4          C1-C2-C3-C4 100°; C6-C7-N8-C9 -175°; C7-N8-C9-N10 -4°; S11-C12-C13-C14 60°  0.66

## CCc1cccc(O)c1/C=N/O

conformer  shape                                                                                                           energy above the lowest (kcal/mol)
1          C1-C2-C3-C4 -100°; C6-C7-O8-H21 179°; C7-C9-C10-N11 2°; C10-N11-O12-H23 -179°; hydrogen bond O8-H···N11 1.77 Å  0.00
2          C1-C2-C3-C4 0°; C6-C7-O8-H21 -180°; C7-C9-C10-N11 0°; C10-N11-O12-H23 -180°; hydrogen bond O8-H···N11 1.77 Å    0.86
3          C1-C2-C3-C4 94°; C6-C7-O8-H21 2°; C7-C9-C10-N11 -168°; C10-N11-O12-H23 -179°                                    6.66

## CCc1cccc(OC(=O)c2nnno2)c1

conformer  shape                                                                  energy above the lowest (kcal/mol)
1          C1-C2-C3-C4 -90°; C6-C7-O8-C9 125°; C7-O8-C9-O10 1°; O8-C9-C11-N12 4°  0.00
2          C1-C2-C3-C4 -90°; C6-C7-O8-C9 97°; C7-O8-C9-O10 0°; O8-C9-C11-N12 0°   0.16
3          C1-C2-C3-C4 -91°; C6-C7-O8-C9 81°; C7-O8-C9-O10 1°; O8-C9-C11-N12 3°   0.19
4          C1-C2-C3-C4 87°; C6-C7-O8-C9 97°; C7-O8-C9-O10 -1°; O8-C9-C11-N12 0°   0.23
5          C1-C2-C3-C4 -17°; C6-C7-O8-C9 102°; C7-O8-C9-O10 0°; O8-C9-C11-N12 1°  1.01

## CCc1cccc(OC)c1NC(=O)c1cncs1

conformer  shape                                                                                               energy above the lowest (kcal/mol)
1          C1-C2-C3-C4 66°; C6-C7-O8-C9 1°; C7-C10-N11-C12 -119°; C10-N11-C12-O13 -11°; N11-C12-C14-C15 11°    0.00
2          C1-C2-C3-C4 -103°; C6-C7-O8-C9 0°; C7-C10-N11-C12 -118°; C10-N11-C12-O13 -10°; N11-C12-C14-C15 11°  0.24
3          C1-C2-C3-C4 -66°; C6-C7-O8-C9 1°; C7-C10-N11-C12 119°; C10-N11-C12-O13 10°; N11-C12-C14-C15 169°    0.50
4          C1-C2-C3-C4 106°; C6-C7-O8-C9 -1°; C7-C10-N11-C12 118°; C10-N11-C12-O13 9°; N11-C12-C14-C15 168°    0.72
5          C1-C2-C3-C4 23°; C6-C7-O8-C9 0°; C7-C10-N11-C12 121°; C10-N11-C12-O13 8°; N11-C12-C14-C15 168°      0.78

## CCc1cccc(Oc2c[nH]cc2CCO)n1

conformer  shape                                                                                                                                energy above the lowest (kcal/mol)
1          C1-C2-C3-C4 120°; C6-C7-O8-C9 -172°; C7-O8-C9-C10 90°; C12-C13-C14-C15 -120°; C13-C14-C15-O16 51°; hydrogen bond O16-H···N17 2.12 Å  0.00
2          C1-C2-C3-C4 -78°; C6-C7-O8-C9 -166°; C7-O8-C9-C10 88°; C12-C13-C14-C15 -71°; C13-C14-C15-O16 -67°; hydrogen bond O16-H···N17 2.05 Å  0.71
3          C1-C2-C3-C4 111°; C6-C7-O8-C9 -180°; C7-O8-C9-C10 -3°; C12-C13-C14-C15 100°; C13-C14-C15-O16 -60°                                    2.37
4          C1-C2-C3-C4 111°; C6-C7-O8-C9 176°; C7-O8-C9-C10 6°; C12-C13-C14-C15 98°; C13-C14-C15-O16 -62°                                       2.42
5          C1-C2-C3-C4 114°; C6-C7-O8-C9 178°; C7-O8-C9-C10 11°; C12-C13-C14-C15 107°; C13-C14-C15-O16 75°                                      3.11

## CCc1cccc(S(=O)(=O)Nc2cc(CC)c(C#N)c(C)n2)c1

conformer  shape                                                                                              energy above the lowest (kcal/mol)
1          C1-C2-C3-C4 -99°; C6-C7-S8-O9 -161°; C7-S8-N11-C12 54°; S8-N11-C12-C13 46°; C13-C14-C15-C16 98°    0.00
2          C1-C2-C3-C4 -100°; C6-C7-S8-O9 11°; C7-S8-N11-C12 54°; S8-N11-C12-C13 38°; C13-C14-C15-C16 -96°    0.64
3          C1-C2-C3-C4 -104°; C6-C7-S8-O9 180°; C7-S8-N11-C12 57°; S8-N11-C12-C13 25°; C13-C14-C15-C16 -101°  0.67
4          C1-C2-C3-C4 92°; C6-C7-S8-O9 18°; C7-S8-N11-C12 55°; S8-N11-C12-C13 43°; C13-C14-C15-C16 99°       0.76
5          C1-C2-C3-C4 93°; C6-C7-S8-O9 144°; C7-S8-N11-C12 52°; S8-N11-C12-C13 40°; C13-C14-C15-C16 98°      0.78